Bond dissociation enthalpy by substituent (computed, isolated molecules, 298.15 K, machine-learned potential, ±0.02 eV)

| substituent | molecule | product | bond dissociation enthalpy (eV) |
| --- | --- | --- | --- |
| vinyl | C=CCNC(=O)c1cccc(OC)c1 | C=C[CH]NC(=O)c1cccc(OC)c1 + [H] | 3.420 |
| formyl | COc1cccc(C(=O)NCC=O)c1 | COc1cccc(C(=O)N[CH]C=O)c1 + [H] | 3.447 |
| ethynyl | C#CCNC(=O)c1cccc(OC)c1 | C#C[CH]NC(=O)c1cccc(OC)c1 + [H] | 3.551 |
| phenyl | COc1cccc(C(=O)NCc2ccccc2)c1 | COc1cccc(C(=O)N[CH]c2ccccc2)c1 + [H] | 3.552 |
| carboxy | COc1cccc(C(=O)NCC(=O)O)c1 | COc1cccc(C(=O)N[CH]C(=O)O)c1 + [H] | 3.617 |
| methoxycarbonyl | COC(=O)CNC(=O)c1cccc(OC)c1 | COC(=O)[CH]NC(=O)c1cccc(OC)c1 + [H] | 3.634 |
| cyano | COc1cccc(C(=O)NCC#N)c1 | COc1cccc(C(=O)N[CH]C#N)c1 + [H] | 3.679 |
| carbamoyl | COc1cccc(C(=O)NCC(N)=O)c1 | COc1cccc(C(=O)N[CH]C(N)=O)c1 + [H] | 3.687 |
| nitro | COc1cccc(C(=O)NC[N+](=O)[O-])c1 | COc1cccc(C(=O)N[CH][N+](=O)[O-])c1 + [H] | 3.788 |
| methylthio | COc1cccc(C(=O)NCSC)c1 | COc1cccc(C(=O)N[CH]SC)c1 + [H] | 3.950 |
| aminomethyl | COc1cccc(C(=O)NCCN)c1 | COc1cccc(C(=O)N[CH]CN)c1 + [H] | 3.968 |
| mercapto | COc1cccc(C(=O)NCS)c1 | COc1cccc(C(=O)N[CH]S)c1 + [H] | 3.982 |
| acetamido | COc1cccc(C(=O)NCNC(C)=O)c1 | COc1cccc(C(=O)N[CH]NC(C)=O)c1 + [H] | 4.004 |
| methyl | CCNC(=O)c1cccc(OC)c1 | C[CH]NC(=O)c1cccc(OC)c1 + [H] | 4.004 |
| dimethylamino | COc1cccc(C(=O)NCN(C)C)c1 | COc1cccc(C(=O)N[CH]N(C)C)c1 + [H] | 4.011 |
| hydroxy | COc1cccc(C(=O)NCO)c1 | COc1cccc(C(=O)N[CH]O)c1 + [H] | 4.012 |
| cyclopropyl | COc1cccc(C(=O)NCC2CC2)c1 | COc1cccc(C(=O)N[CH]C2CC2)c1 + [H] | 4.013 |
| ethyl | CCCNC(=O)c1cccc(OC)c1 | CC[CH]NC(=O)c1cccc(OC)c1 + [H] | 4.033 |
| amino | COc1cccc(C(=O)NCN)c1 | COc1cccc(C(=O)N[CH]N)c1 + [H] | 4.035 |
| H | CNC(=O)c1cccc(OC)c1 | [CH2]NC(=O)c1cccc(OC)c1 + [H] | 4.043 |
| hydroxymethyl | COc1cccc(C(=O)NCCO)c1 | COc1cccc(C(=O)N[CH]CO)c1 + [H] | 4.054 |
| methylsulfonyl | COc1cccc(C(=O)NCS(C)(=O)=O)c1 | COc1cccc(C(=O)N[CH]S(C)(=O)=O)c1 + [H] | 4.059 |
| tert-butyl | COc1cccc(C(=O)NCC(C)(C)C)c1 | COc1cccc(C(=O)N[CH]C(C)(C)C)c1 + [H] | 4.076 |
| trifluoromethyl | COc1cccc(C(=O)NCC(F)(F)F)c1 | COc1cccc(C(=O)N[CH]C(F)(F)F)c1 + [H] | 4.081 |
| methoxy | COCNC(=O)c1cccc(OC)c1 | CO[CH]NC(=O)c1cccc(OC)c1 + [H] | 4.084 |
| isopropyl | COc1cccc(C(=O)NCC(C)C)c1 | COc1cccc(C(=O)N[CH]C(C)C)c1 + [H] | 4.086 |
| chloro | COc1cccc(C(=O)NCCl)c1 | COc1cccc(C(=O)N[CH]Cl)c1 + [H] | 4.123 |
| bromo | COc1cccc(C(=O)NCBr)c1 | COc1cccc(C(=O)N[CH]Br)c1 + [H] | 4.169 |
| acetoxy | COc1cccc(C(=O)NCOC(C)=O)c1 | COc1cccc(C(=O)N[CH]OC(C)=O)c1 + [H] | 4.237 |
| fluoro | COc1cccc(C(=O)NCF)c1 | COc1cccc(C(=O)N[CH]F)c1 + [H] | 4.267 |

| substituent | molecule | product | bond dissociation enthalpy (eV) |
| --- | --- | --- | --- |
| 4-methylphenyl | Cc1ccc(-c2ccc(CO)o2)cc1 | Cc1ccc(-c2[c]cc(CO)o2)cc1 + [H] | 5.183 |
| cyclopropyl | OCc1ccc(C2CC2)o1 | OCc1c[c]c(C2CC2)o1 + [H] | 5.191 |
| aminomethyl | NCc1ccc(CO)o1 | NCc1[c]cc(CO)o1 + [H] | 5.194 |
| H | OCc1ccco1 (furfuryl alcohol) | OCc1c[c]co1 + [H] | 5.199 |
| hydroxymethyl | OCc1ccc(CO)o1 | OCc1[c]cc(CO)o1 + [H] | 5.204 |
| amino | Nc1ccc(CO)o1 | Nc1[c]cc(CO)o1 + [H] | 5.228 |
| methoxycarbonyl | COC(=O)c1ccc(CO)o1 | COC(=O)c1[c]cc(CO)o1 + [H] | 5.230 |
| bromo | OCc1ccc(Br)o1 | OCc1c[c]c(Br)o1 + [H] | 5.250 |
| chloro | OCc1ccc(Cl)o1 | OCc1c[c]c(Cl)o1 + [H] | 5.255 |
| hydroxy | OCc1ccc(O)o1 | OCc1c[c]c(O)o1 + [H] | 5.261 |
| oxiranyl | OCc1ccc(C2CO2)o1 | OCc1c[c]c(C2CO2)o1 + [H] | 5.265 |
| methylsulfonyl | CS(=O)(=O)c1ccc(CO)o1 | CS(=O)(=O)c1[c]cc(CO)o1 + [H] | 5.274 |
| acetamido | CC(=O)Nc1ccc(CO)o1 | CC(=O)Nc1[c]cc(CO)o1 + [H] | 5.278 |
| fluoro | OCc1ccc(F)o1 | OCc1c[c]c(F)o1 + [H] | 5.287 |

| substituent | molecule | product | bond dissociation enthalpy (eV) |
| --- | --- | --- | --- |
| dimethylamino | CN(C)COC(=O)CC(N)=O | CN(C)CO[C]=O + [CH2]C(N)=O | 3.862 |
| methoxy | COCOC(=O)CC(N)=O | COCO[C]=O + [CH2]C(N)=O | 3.866 |
| amino | NCOC(=O)CC(N)=O | NCO[C]=O + [CH2]C(N)=O | 3.887 |
| fluoro | NC(=O)CC(=O)OCF | [CH2]C(N)=O + O=[C]OCF | 3.919 |
| cyclopropyl | NC(=O)CC(=O)OCC1CC1 | [CH2]C(N)=O + O=[C]OCC1CC1 | 3.926 |
| acetoxy | CC(=O)OCOC(=O)CC(N)=O | CC(=O)OCO[C]=O + [CH2]C(N)=O | 3.928 |
| phenyl | NC(=O)CC(=O)OCc1ccccc1 | [CH2]C(N)=O + O=[C]OCc1ccccc1 | 3.931 |
| isopropyl | CC(C)COC(=O)CC(N)=O | CC(C)CO[C]=O + [CH2]C(N)=O | 3.932 |
| ethyl | CCCOC(=O)CC(N)=O | CCCO[C]=O + [CH2]C(N)=O | 3.932 |
| vinyl | C=CCOC(=O)CC(N)=O | C=CCO[C]=O + [CH2]C(N)=O | 3.933 |
| methyl | CCOC(=O)CC(N)=O | CCO[C]=O + [CH2]C(N)=O | 3.933 |
| methylthio | CSCOC(=O)CC(N)=O | CSCO[C]=O + [CH2]C(N)=O | 3.934 |
| tert-butyl | CC(C)(C)COC(=O)CC(N)=O | CC(C)(C)CO[C]=O + [CH2]C(N)=O | 3.934 |
| silyl | NC(=O)CC(=O)OC[SiH3] | [CH2]C(N)=O + O=[C]OC[SiH3] | 3.940 |
| acetamido | CC(=O)NCOC(=O)CC(N)=O | CC(=O)NCO[C]=O + [CH2]C(N)=O | 3.941 |
| chloromethyl | NC(=O)CC(=O)OCCCl | [CH2]C(N)=O + O=[C]OCCCl | 3.946 |
| H | COC(=O)CC(N)=O | CO[C]=O + [CH2]C(N)=O | 3.946 |
| ethynyl | C#CCOC(=O)CC(N)=O | C#CCO[C]=O + [CH2]C(N)=O | 3.950 |
| hydroxy | NC(=O)CC(=O)OCO | [CH2]C(N)=O + O=[C]OCO | 3.952 |
| allyl | C=CCCOC(=O)CC(N)=O | C=CCCO[C]=O + [CH2]C(N)=O | 3.953 |
| hydroxymethyl | NC(=O)CC(=O)OCCO | [CH2]C(N)=O + O=[C]OCCO | 3.953 |
| chloro | NC(=O)CC(=O)OCCl | [CH2]C(N)=O + O=[C]OCCl | 3.954 |
| mercapto | NC(=O)CC(=O)OCS | [CH2]C(N)=O + O=[C]OCS | 3.958 |
| bromo | NC(=O)CC(=O)OCBr | [CH2]C(N)=O + O=[C]OCBr | 3.964 |
| trifluoromethyl | NC(=O)CC(=O)OCC(F)(F)F | [CH2]C(N)=O + O=[C]OCC(F)(F)F | 3.970 |
| aminomethyl | NCCOC(=O)CC(N)=O | NCCO[C]=O + [CH2]C(N)=O | 3.983 |
| benzyl | NC(=O)CC(=O)OCCc1ccccc1 | [CH2]C(N)=O + O=[C]OCCc1ccccc1 | 3.993 |
| cyano | N#CCOC(=O)CC(N)=O | N#CCO[C]=O + [CH2]C(N)=O | 3.994 |
| carboxy | NC(=O)CC(=O)OCC(=O)O | [CH2]C(N)=O + O=[C]OCC(=O)O | 4.014 |
| carbamoyl | NC(=O)COC(=O)CC(N)=O | NC(=O)CO[C]=O + [CH2]C(N)=O | 4.016 |
| methylsulfonyl | CS(=O)(=O)COC(=O)CC(N)=O | CS(=O)(=O)CO[C]=O + [CH2]C(N)=O | 4.028 |
| formyl | NC(=O)CC(=O)OCC=O | [CH2]C(N)=O + O=[C]OCC=O | 4.037 |
| methoxycarbonyl | COC(=O)COC(=O)CC(N)=O | COC(=O)CO[C]=O + [CH2]C(N)=O | 4.052 |
| nitro | NC(=O)CC(=O)OC[N+](=O)[O-] | [CH2]C(N)=O + O=[C]OC[N+](=O)[O-] | 4.058 |
| acetyl | CC(=O)COC(=O)CC(N)=O | CC(=O)CO[C]=O + [CH2]C(N)=O | 4.059 |
| dihydroxyboryl | NC(=O)CC(=O)OCB(O)O | [CH2]C(N)=O + O=[C]OCB(O)O | 4.063 |